Heats of reaction (calculated, isolated molecules, 298.15 K, ±0.02 to 0.06 eV)

reaction,heat of reaction (eV),Gibbs energy of reaction (eV)
CC(C)(C)C1CCCC(N)C1 + C (methane) → CC(C)C (isobutane) + CC1CCCC(N)C1,0.080,-0.010
CC(C)(C)C1CCCC(N)C1 + ClCl (chlorine) → CC(C)(C)C1CCC(Cl)C(N)C1 + Cl (hydrogen chloride),-1.440,-1.411
CC(C)(C)C1CCCC(N)C1 + ClCl (chlorine) → CC(C)(C)C1CCCC(N)(Cl)C1 + Cl (hydrogen chloride),-1.650,-1.605
c1nnc2c(n1)OCO2 + ClCl (chlorine) → Clc1nnc2c(n1)OCO2 + Cl (hydrogen chloride),-1.176,-1.153
c1nnc2c(n1)OCO2 + O[N+](=O)[O-] (nitric acid) → O=[N+]([O-])c1nnc2c(n1)OCO2 + O (water),-0.901,-0.838
c1nnc2c(n1)OCO2 + ClCl (chlorine) → ClC1Oc2ncnnc2O1 + Cl (hydrogen chloride),-1.315,-1.264
O=CN1CC1c1ccc([N+](=O)[O-])cc1 + ClCl (chlorine) → O=CN1CC1(Cl)c1ccc([N+](=O)[O-])cc1 + Cl (hydrogen chloride),-1.068,-1.022
O=CN1CC1c1ccc([N+](=O)[O-])cc1 + ClCl (chlorine) → O=CN1C(Cl)C1c1ccc([N+](=O)[O-])cc1 + Cl (hydrogen chloride),-1.198,-1.161
O=CN1CC1c1ccc([N+](=O)[O-])cc1 + O[N+](=O)[O-] (nitric acid) → O=CN1CC1c1ccc([N+](=O)[O-])cc1[N+](=O)[O-] + O (water),-1.067,-0.993
O=CN1CC1c1ccc([N+](=O)[O-])cc1 + ClCl (chlorine) → O=CN1CC1c1ccc([N+](=O)[O-])c(Cl)c1 + Cl (hydrogen chloride),-0.947,-0.915
COc1ccc(CC(O)OC)cc1 → COC=Cc1ccc(OC)cc1 + O (water),0.626,0.133
COc1ccc(CC(O)OC)cc1 + ClCl (chlorine) → COc1ccc(CC(O)OC)cc1Cl + Cl (hydrogen chloride),-1.197,-1.168
COc1ccc(CC(O)OC)cc1 + C (methane) → COC(C)O + COc1ccc(C)cc1,0.164,0.027
COc1ccc(CC(O)OC)cc1 → COC(=O)Cc1ccc(OC)cc1 + [H][H] (hydrogen),0.154,-0.235
CP(C)C1C=CCCC1 + Cl (hydrogen chloride) → CP(C)C1CCCC(Cl)C1,-0.708,-0.233
CP(C)C1C=CCCC1 + ClCl (chlorine) → CP(C)C1C=CCC(Cl)C1 + Cl (hydrogen chloride),-1.377,-1.361
CP(C)C1C=CCCC1 + O (water) → CP(C)C1CCCC(O)C1,-0.450,0.045
CP(C)C1C=CCCC1 + Cl (hydrogen chloride) → CP(C)C1CCCCC1Cl,-0.639,-0.144
CC(=O)NCNC(=O)COC(C)=O + C (methane) → CC (ethane) + CC(=O)NCNC(=O)COC=O,0.559,0.456
CC(=O)NCNC(=O)COC(C)=O + O (water) → CC(=O)O (acetic acid) + CC(=O)OCC(=O)NCN,0.379,0.222
CC(=O)NCNC(=O)COC(C)=O + ClCl (chlorine) → CC(=O)NCNC(=O)C(Cl)OC(C)=O + Cl (hydrogen chloride),-1.010,-1.015
N#Cn1cc2ncc3c(c2c1C(=O)c1ccncc1)NCCCC3 + ClCl (chlorine) → N#Cn1c(Cl)c2ncc3c(c2c1C(=O)c1ccncc1)NCCCC3 + Cl (hydrogen chloride),-1.087,-1.069
N#Cn1cc2ncc3c(c2c1C(=O)c1ccncc1)NCCCC3 + NO (hydroxylamine) → N#Cn1cc2ncc3c(c2c1C(=NO)c1ccncc1)NCCCC3 + O (water),-0.460,-0.397
N#Cn1cc2ncc3c(c2c1C(=O)c1ccncc1)NCCCC3 + O[N+](=O)[O-] (nitric acid) → N#Cn1cc2nc([N+](=O)[O-])c3c(c2c1C(=O)c1ccncc1)NCCCC3 + O (water),-1.169,-1.105
N#Cn1cc2ncc3c(c2c1C(=O)c1ccncc1)NCCCC3 + C#N (hydrogen cyanide) → N#Cn1cc2ncc3c(c2c1C(O)(C#N)c1ccncc1)NCCCC3,0.034,0.527
O=CCS(=O)(=O)NCS + ClCl (chlorine) → O=CCS(=O)(=O)NC(S)Cl + Cl (hydrogen chloride),-1.132,-1.122
O=CCS(=O)(=O)NCS + C (methane) → CC=O (acetaldehyde) + CS(=O)(=O)NCS,-0.030,-0.142
O=CCS(=O)(=O)NCS + CO (methanol) → COC(O)CS(=O)(=O)NCS,-0.539,-0.007
O=CCS(=O)(=O)NCS + [H][H] (hydrogen) → O=S(=O)(CCO)NCS,-0.921,-0.538
O=C(O)C(CC1CC1)C(=O)NCC1CC1 + CN (methylamine) → CNC(=O)C(CC1CC1)C(=O)NCC1CC1 + O (water),-0.394,-0.390
O=C(O)C(CC1CC1)C(=O)NCC1CC1 + O (water) → NCC1CC1 (aminomethylcyclopropane) + O=C(O)C(CC1CC1)C(=O)O,0.413,0.337
O=C(O)C(CC1CC1)C(=O)NCC1CC1 + [H][H] (hydrogen) → CC(C)CC(C(=O)O)C(=O)NCC1CC1,-1.603,-1.284
O=C(O)C(CC1CC1)C(=O)NCC1CC1 + ClCl (chlorine) → O=C(O)C(C(=O)NCC1CC1)C(Cl)C1CC1 + Cl (hydrogen chloride),-1.312,-1.283
COC(C)CCO → C=CC(C)OC + O (water),0.444,-0.048
COC(C)CCO + ClCl (chlorine) → COC(CCl)CCO + Cl (hydrogen chloride),-1.159,-1.120
COC(C)CCO → COC(C)CC=O + [H][H] (hydrogen),0.814,0.424
COC(C)CCO + ClCl (chlorine) → COC(C)C(Cl)CO + Cl (hydrogen chloride),-1.293,-1.267
NC(=O)C1CCN(O)C(=O)C1 + ClCl (chlorine) → NC(=O)C1(Cl)CCN(O)C(=O)C1 + Cl (hydrogen chloride),-1.336,-1.304
NC(=O)C1CCN(O)C(=O)C1 + O (water) → N (ammonia) + O=C(O)C1CCN(O)C(=O)C1,0.063,0.051
NC(=O)C1CCN(O)C(=O)C1 + ClCl (chlorine) → NC(=O)C1CCN(O)C(=O)C1Cl + Cl (hydrogen chloride),-1.114,-1.105
NC(=O)C1CCN(O)C(=O)C1 + C (methane) → CC1CCN(O)C(=O)C1 + NC=O (formamide),0.311,0.197
O=S1(=O)CCC=C1CCO + [H][H] (hydrogen) → O=S1(=O)CCCC1CCO,-1.142,-0.718
O=S1(=O)CCC=C1CCO + Br (hydrogen bromide) → O=S1(=O)CCCC1(Br)CCO,-0.457,0.014
O=S1(=O)CCC=C1CCO → O=CCC1=CCCS1(=O)=O + [H][H] (hydrogen),0.898,0.487
O=S1(=O)CCC=C1CCO + C (methane) → CC1=CCCS1(=O)=O + CCO (ethanol),0.222,0.088